# Isomers, computed (gas phase, 298.15 K)

## C15H13NO (±0.3 kcal/mol)

isomer	ΔH relative to the lowest isomer listed (kcal/mol)
C#CC/C=C\O[C@H](C=C)c1ccc(C#N)cc1	0.0
C#CC/C=C/O[C@H](C=C)c1ccc(C#N)cc1	0.1

## C13H19ClNPS (±0.3 kcal/mol)

isomer	ΔH relative to the lowest isomer listed (kcal/mol)
C[C@H]1CCC[C@@](Cl)(SP(C)C)c2ncccc21	0.0
C[C@H]1CCC[C@](Cl)(SP(C)C)c2ncccc21	1.7

## C14H13NO2S (±0.8 kcal/mol)

isomer	ΔH relative to the lowest isomer listed (kcal/mol)
C=C[C@H](S/C=C\CC(=O)O)c1ccc(C#N)cc1	0.0
O=C(Cc1cccc2c1CSCC2)c1ccno1	13.6
O=[N+]([O-])c1ccc(CSCc2ccccc2)cc1	39.1
C=C[C@H](S/C=C\C#CC)c1ccc([N+](=O)[O-])cc1	103.7
C=C[C@H](C#CC)S/C=C/c1ccc([N+](=O)[O-])cc1	104.4
C#CC/C=C\S[C@H](C=C)c1ccc([N+](=O)[O-])cc1	110.7

## C8H10O2S (±0.5 kcal/mol)

isomer	ΔH relative to the lowest isomer listed (kcal/mol)
CS[C@@H]1C=C[C@H](C(=O)O)C=C1	0.0
COc1cc(O)cc(SC)c1	3.8
C#CCCSC(=O)CC(C)=O	31.2

## C12H21N5O (±0.3 kcal/mol)

isomer	ΔH relative to the lowest isomer listed (kcal/mol)
CC(C)[C@]1(CC(=O)n2cncn2)CCN[C@H](N)C1	0.0
CC(C)[C@]1(CC(=O)n2cncn2)CCN[C@@H](N)C1	3.9

## C9H15N5O3 (±0.3 kcal/mol)

isomer	ΔH relative to the lowest isomer listed (kcal/mol)
CCc1nnnc(OCCO/C=N/O)c1NC	0.0
CCc1nnnc(OCCO/C=N\O)c1NC	1.7

## C9H10N2O2 (±0.2 kcal/mol)

isomer	ΔH relative to the lowest isomer listed (kcal/mol)
COc1ccc(/C=C/C=N/O)cn1	0.0
COc1ccc(/C=C/C=N\O)cn1	0.5
COc1ccc(/C=C\C=N\O)cn1	3.0
COc1ccc(/C=C\C=N/O)cn1	3.6

## C11H11NO (±0.2 kcal/mol)

isomer	ΔH relative to the lowest isomer listed (kcal/mol)
C=C/C=C/C(=O)c1ccc(N)cc1	0.0
C=C/C=C\C(=O)c1ccc(N)cc1	1.9